**Vibrations, computed (gas phase, harmonic)**

C1C[C@@H]2COS[C@@H]2C1, C6H10OS

Frequencies (harmonic, cm-1): 95, 198, 306, 306, 372, 476, 557, 584, 682, 719, 745, 821, 874, 889, 924, 954, 993, 1025, 1036, 1046, 1067, 1115, 1161, 1203, 1216, 1264, 1275, 1280, 1316, 1334, 1337, 1355, 1359, 1386, 1489, 1494, 1502, 1512, 3019, 3044, 3047, 3056, 3084, 3095, 3097, 3102, 3115, 3120
Zero-point energy: 97.3 kcal/mol
Entropy at 298.15 K (vibrations below 60 cm^-1 counted as 60): 345.3 J/(mol K)
Rotational constants (GHz): 3.010, 1.721, 1.295

O=C1C[C@@H](F)CN1CO, C5H8FNO2

Frequencies (harmonic, cm-1): 49, 80, 114, 158, 299, 366, 379, 460, 481, 532, 586, 703, 731, 831, 872, 906, 971, 987, 1054, 1065, 1095, 1109, 1192, 1218, 1252, 1284, 1309, 1342, 1371, 1385, 1414, 1431, 1451, 1462, 1504, 1522, 1771, 3031, 3078, 3079, 3113, 3119, 3145, 3150, 3808
Zero-point energy: 86.1 kcal/mol
Entropy at 298.15 K (vibrations below 60 cm^-1 counted as 60): 383.0 J/(mol K)
Rotational constants (GHz): 2.928, 1.231, 0.992

CO[C@@]1(S)C[C@@]1(N)S[C@]1(C)SC[C@H]1N, C8H16N2OS3

Frequencies (harmonic, cm-1): 36, 68, 73, 109, 116, 146, 172, 191, 202, 219, 243, 261, 266, 292, 309, 319, 342, 353, 366, 390, 395, 416, 433, 480, 493, 548, 591, 639, 692, 712, 764, 822, 854, 879, 902, 905, 928, 930, 971, 990, 1041, 1049, 1051, 1076, 1086, 1111, 1165, 1168, 1174, 1185, 1211, 1216, 1231, 1279, 1286, 1311, 1360, 1403, 1425, 1462, 1476, 1483, 1491, 1495, 1498, 1518, 1627, 1669, 2686, 3023, 3030, 3066, 3081, 3092, 3099, 3132, 3147, 3149, 3156, 3232, 3476, 3485, 3568, 3574
Zero-point energy: 152.0 kcal/mol
Entropy at 298.15 K (vibrations below 60 cm^-1 counted as 60): 535.5 J/(mol K)
Rotational constants (GHz): 0.894, 0.320, 0.289